# Calculated proton affinities (gas phase, 298.15 K, ±1.9 kJ/mol)

## CN=CCC(=O)OC

| ion formed | atom | proton affinity (kJ/mol) |
| --- | --- | --- |
| C[NH+]=CCC(=O)OC | N | 958.0 |

## CN=CCC(F)(F)F

| ion formed | atom | proton affinity (kJ/mol) |
| --- | --- | --- |
| C[NH+]=CCC(F)(F)F | N | 895.9 |

## CN=CCC(F)F

| ion formed | atom | proton affinity (kJ/mol) |
| --- | --- | --- |
| C[NH+]=CCC(F)F | N | 918.7 |